Computed effects of one substituent (isolated molecules, 298.15 K, from a machine-learned potential, ±0.5 kcal/mol):

Bond dissociation enthalpy

| substituent | molecule | product | bond dissociation enthalpy (kcal/mol) |
| --- | --- | --- | --- |
| chloro | Clc1ccc2cccc(-c3ccccc3)c2c1 | Clc1c[c]c2cccc(-c3ccccc3)c2c1 + [H] | 112.6 |
| aminomethyl | NCc1ccc2cccc(-c3ccccc3)c2c1 | NCc1c[c]c2cccc(-c3ccccc3)c2c1 + [H] | 112.7 |
| ethyl | CCc1ccc2cccc(-c3ccccc3)c2c1 | CCc1c[c]c2cccc(-c3ccccc3)c2c1 + [H] | 112.8 |
| methyl | Cc1ccc2cccc(-c3ccccc3)c2c1 | Cc1c[c]c2cccc(-c3ccccc3)c2c1 + [H] | 112.8 |
| hydroxymethyl | OCc1ccc2cccc(-c3ccccc3)c2c1 | OCc1c[c]c2cccc(-c3ccccc3)c2c1 + [H] | 112.9 |
| vinyl | C=Cc1ccc2cccc(-c3ccccc3)c2c1 | C=Cc1c[c]c2cccc(-c3ccccc3)c2c1 + [H] | 112.9 |
| amino | Nc1ccc2cccc(-c3ccccc3)c2c1 | Nc1c[c]c2cccc(-c3ccccc3)c2c1 + [H] | 112.9 |
| methylthio | CSc1ccc2cccc(-c3ccccc3)c2c1 | CSc1c[c]c2cccc(-c3ccccc3)c2c1 + [H] | 113.0 |
| H | c1ccc(-c2cccc3ccccc23)cc1 | [c]1cccc2c(-c3ccccc3)cccc12 + [H] | 113.0 |
| formyl | O=Cc1ccc2cccc(-c3ccccc3)c2c1 | O=Cc1c[c]c2cccc(-c3ccccc3)c2c1 + [H] | 113.0 |
| methoxy | COc1ccc2cccc(-c3ccccc3)c2c1 | COc1c[c]c2cccc(-c3ccccc3)c2c1 + [H] | 113.1 |
| mercapto | Sc1ccc2cccc(-c3ccccc3)c2c1 | Sc1c[c]c2cccc(-c3ccccc3)c2c1 + [H] | 113.1 |
| bromo | Brc1ccc2cccc(-c3ccccc3)c2c1 | Brc1c[c]c2cccc(-c3ccccc3)c2c1 + [H] | 113.1 |
| hydroxy | Oc1ccc2cccc(-c3ccccc3)c2c1 | Oc1c[c]c2cccc(-c3ccccc3)c2c1 + [H] | 113.1 |
| ethynyl | C#Cc1ccc2cccc(-c3ccccc3)c2c1 | C#Cc1c[c]c2cccc(-c3ccccc3)c2c1 + [H] | 113.2 |
| fluoro | Fc1ccc2cccc(-c3ccccc3)c2c1 | Fc1c[c]c2cccc(-c3ccccc3)c2c1 + [H] | 113.4 |
| cyano | N#Cc1ccc2cccc(-c3ccccc3)c2c1 | N#Cc1c[c]c2cccc(-c3ccccc3)c2c1 + [H] | 113.5 |

| substituent | molecule | product | bond dissociation enthalpy (kcal/mol) |
| --- | --- | --- | --- |
| vinyl | C=CCS(=O)(=O)NCOC(C)=O | [CH2]C=C + CC(=O)OCN[S](=O)=O | 59.9 |
| ethynyl | C#CCS(=O)(=O)NCOC(C)=O | C#C[CH2] + CC(=O)OCN[S](=O)=O | 63.1 |
| phenyl | CC(=O)OCNS(=O)(=O)Cc1ccccc1 | CC(=O)OCN[S](=O)=O + [CH2]c1ccccc1 | 63.8 |
| cyano | CC(=O)OCNS(=O)(=O)CC#N | CC(=O)OCN[S](=O)=O + [CH2]C#N | 64.4 |
| dimethylamino | CC(=O)OCNS(=O)(=O)CN(C)C | CC(=O)OCN[S](=O)=O + [CH2]N(C)C | 65.8 |
| nitro | CC(=O)OCNS(=O)(=O)C[N+](=O)[O-] | CC(=O)OCN[S](=O)=O + [CH2][N+](=O)[O-] | 66.2 |
| formyl | CC(=O)OCNS(=O)(=O)CC=O | CC(=O)OCN[S](=O)=O + [CH2]C=O | 66.2 |
| mercapto | CC(=O)OCNS(=O)(=O)CS | CC(=O)OCN[S](=O)=O + [CH2]S | 66.9 |
| methoxycarbonyl | COC(=O)CS(=O)(=O)NCOC(C)=O | [CH2]C(=O)OC + CC(=O)OCN[S](=O)=O | 67.3 |
| acetyl | CC(=O)CS(=O)(=O)NCOC(C)=O | [CH2]C(C)=O + CC(=O)OCN[S](=O)=O | 67.8 |
| chloro | CC(=O)OCNS(=O)(=O)CCl | CC(=O)OCN[S](=O)=O + [CH2]Cl | 68.1 |
| amino | CC(=O)OCNS(=O)(=O)CN | CC(=O)OCN[S](=O)=O + [CH2]N | 68.7 |
| methylthio | CSCS(=O)(=O)NCOC(C)=O | [CH2]SC + CC(=O)OCN[S](=O)=O | 69.1 |
| carboxy | CC(=O)OCNS(=O)(=O)CC(=O)O | CC(=O)OCN[S](=O)=O + [CH2]C(=O)O | 69.2 |
| trifluoromethyl | CC(=O)OCNS(=O)(=O)CC(F)(F)F | CC(=O)OCN[S](=O)=O + [CH2]C(F)(F)F | 69.4 |
| bromo | CC(=O)OCNS(=O)(=O)CBr | CC(=O)OCN[S](=O)=O + [CH2]Br | 69.6 |
| methoxy | COCS(=O)(=O)NCOC(C)=O | [CH2]OC + CC(=O)OCN[S](=O)=O | 69.9 |
| fluoro | CC(=O)OCNS(=O)(=O)CF | CC(=O)OCN[S](=O)=O + [CH2]F | 70.1 |
| acetamido | CC(=O)NCS(=O)(=O)NCOC(C)=O | [CH2]NC(C)=O + CC(=O)OCN[S](=O)=O | 71.0 |
| carbamoyl | CC(=O)OCNS(=O)(=O)CC(N)=O | CC(=O)OCN[S](=O)=O + [CH2]C(N)=O | 71.7 |
| acetoxy | CC(=O)OCNS(=O)(=O)COC(C)=O | CC(=O)OCN[S](=O)=O + [CH2]OC(C)=O | 72.0 |
| cyclopropyl | CC(=O)OCNS(=O)(=O)CC1CC1 | CC(=O)OCN[S](=O)=O + [CH2]C1CC1 | 72.5 |
| hydroxy | CC(=O)OCNS(=O)(=O)CO | CC(=O)OCN[S](=O)=O + [CH2]O | 73.0 |
| aminomethyl | CC(=O)OCNS(=O)(=O)CCN | CC(=O)OCN[S](=O)=O + [CH2]CN | 74.2 |
| H | CC(=O)OCNS(C)(=O)=O | CC(=O)OCN[S](=O)=O + [CH3] | 74.4 |
| isopropyl | CC(=O)OCNS(=O)(=O)CC(C)C | CC(=O)OCN[S](=O)=O + [CH2]C(C)C | 74.5 |
| tert-butyl | CC(=O)OCNS(=O)(=O)CC(C)(C)C | CC(=O)OCN[S](=O)=O + [CH2]C(C)(C)C | 74.6 |
| methyl | CCS(=O)(=O)NCOC(C)=O | [CH2]C + CC(=O)OCN[S](=O)=O | 74.7 |
| ethyl | CCCS(=O)(=O)NCOC(C)=O | [CH2]CC + CC(=O)OCN[S](=O)=O | 74.9 |
| benzyl | CC(=O)OCNS(=O)(=O)CCc1ccccc1 | CC(=O)OCN[S](=O)=O + [CH2]Cc1ccccc1 | 75.7 |
| hydroxymethyl | CC(=O)OCNS(=O)(=O)CCO | CC(=O)OCN[S](=O)=O + [CH2]CO | 76.8 |
| methylsulfonyl | CC(=O)OCNS(=O)(=O)CS(C)(=O)=O | CC(=O)OCN[S](=O)=O + [CH2]S(C)(=O)=O | 77.3 |

Deprotonation enthalpy

| substituent | molecule | product | deprotonation enthalpy (kcal/mol) |
| --- | --- | --- | --- |
| nitro | CC(CN)C[N+](=O)[O-] | CC([CH-][N+](=O)[O-])CN | 352.4 |
| formyl | CC(CN)CC=O | CC([CH-]C=O)CN | 360.8 |
| acetyl | CC(=O)CC(C)CN | CC(=O)[CH-]C(C)CN | 361.4 |
| methylsulfonyl | CC(CN)CS(C)(=O)=O | CC([CH-]S(C)(=O)=O)CN | 366.0 |
| carboxy | CC(CN)CC(=O)O | CC([CH-]C(=O)O)CN | 366.3 |
| methoxycarbonyl | COC(=O)CC(C)CN | COC(=O)[CH-]C(C)CN | 368.6 |
| cyano | CC(CN)CC#N | CC([CH-]C#N)CN | 371.0 |
| carbamoyl | CC(CN)CC(N)=O | CC([CH-]C(N)=O)CN | 372.1 |